**Computed proton affinities of CC(=O)COC(=O)c1cccc(C#N)c1 (gas phase, 298.15 K, ±3 kJ/mol)**

{"ion_formed": "CC(=O)COC(=[OH+])c1cccc(C#N)c1", "atom": "O", "proton_affinity_kj_per_mol": 842}
{"ion_formed": "CC(=O)COC(=O)c1cccc(C#[NH+])c1", "atom": "N", "proton_affinity_kj_per_mol": 815}